Proton affinities of SCSc1ncccn1 (computed, isolated molecules, 298.15 K, ±2 kJ/mol)

ion formed	atom	proton affinity (kJ/mol)
SCSc1nccc[nH+]1	N	902.2
SC[SH+]c1ncccn1	S	812.9